**Torsional energies, computed (isolated molecules, the rest relaxed at each angle, atoms numbered as in the SMILES, hydrogens last, ±0.4 kJ/mol)**

C=CC(=C)C(C)=O:

C2-C3-C5-C6 angle (degrees): energy (kJ/mol)
- 0: 6
- 15: 7
- 30: 8
- 45: 12
- 60: 17
- 75: 21
- 90: 21
- 105: 18
- 120: 12
- 135: 8
- 150: 3
- 165: 1
- 180: 0
- 195: 1
- 210: 3
- 225: 8
- 240: 12
- 255: 18
- 270: 21
- 285: 21
- 300: 17
- 315: 12
- 330: 8
- 345: 7

Cc1ccc(CC(=O)F)cc1:

C5-C6-C7-O8 angle (degrees): energy (kJ/mol)
- 0: 0
- 15: 1
- 30: 2
- 45: 3
- 60: 4
- 75: 2
- 90: 1
- 105: 0
- 120: 0
- 135: 2
- 150: 4
- 165: 6
- 180: 7
- 195: 6
- 210: 4
- 225: 2
- 240: 0
- 255: 0
- 270: 1
- 285: 2
- 300: 4
- 315: 3
- 330: 2
- 345: 1

CC(C)(C)/C=C/CCl:

C5-C6-C7-Cl8 angle (degrees): energy (kJ/mol)
- 0: 4
- 15: 5
- 30: 8
- 45: 11
- 60: 11
- 75: 8
- 90: 4
- 105: 1
- 120: 0
- 135: 2
- 150: 6
- 165: 10
- 180: 12
- 195: 10
- 210: 6
- 225: 2
- 240: 0
- 255: 1
- 270: 4
- 285: 8
- 300: 11
- 315: 11
- 330: 8
- 345: 5

N#Cc1ccc(-c2ccc([SiH3])s2)cc1:

C5-C6-C7-C8 angle (degrees): energy (kJ/mol)
- 0: 1
- 15: 0
- 30: 0
- 45: 2
- 60: 5
- 75: 9
- 90: 11
- 105: 9
- 120: 5
- 135: 2
- 150: 0
- 165: 0
- 180: 1
- 195: 0
- 210: 0
- 225: 2
- 240: 5
- 255: 9
- 270: 11
- 285: 9
- 300: 5
- 315: 2
- 330: 0
- 345: 0